## Reaction enthalpies from bond strengths, calculated (gas phase, 298.15 K, bond dissociation enthalpies in kcal/mol, ±0.4 kcal/mol)

C=CCC(=O)F + [H][H] -> O=CF + C=CC
Broken: C-C in C=CCC(=O)F 81.3, H-H in [H][H] 104.1
Formed: C-H in O=CF 101.2, C-H in C=CC 87.4
ΔH = 185.4 - 188.6 = -3.2 kcal/mol